# Proton affinities, computed (isolated molecules, 298.15 K, ±0.5 kcal/mol)

## SC1CCC(Cl)C1

ion formed: atom, proton affinity (kcal/mol)
- [SH2+]C1CCC(Cl)C1: S, 195.5

## SC1CCC(S)C1

- SC1CCC([SH2+])C1: S, 192.5

## C#CC1CCCC(N)C1

- C#CC1CCCC([NH3+])C1: N, 222.4

## C#CC1CCCC(O)C1

- C#CC1CCCC([OH2+])C1: O, 201.7

## C=CC1CCCC(N)C1

- C=CC1CCCC([NH3+])C1: N, 225.0